Vibrations of Nc1ccc(CBOc2ccccc2)cc1, C13H14BNO (calculated, gas phase, harmonic):

Harmonic vibrations (cm^-1): 18, 24, 26, 83, 98, 135, 208, 241, 265, 288, 330, 372, 404, 415, 420, 436, 479, 515, 528, 577, 624, 644, 651, 704, 729, 747, 766, 784, 829, 834, 842, 848, 868, 913, 919, 950, 970, 981, 1000, 1005, 1020, 1034, 1044, 1083, 1094, 1119, 1131, 1146, 1171, 1185, 1199, 1204, 1227, 1271, 1302, 1319, 1334, 1349, 1357, 1376, 1468, 1472, 1490, 1531, 1553, 1631, 1642, 1649, 1656, 1673, 2605, 3055, 3113, 3165, 3166, 3181, 3184, 3184, 3191, 3200, 3207, 3213, 3562, 3664
Zero-point energy: 639 kJ/mol
Entropy at 298.15 K (vibrations below 60 cm^-1 counted as 60): 497.7 J/(mol K)
Rotational constants (GHz): 1.160, 0.232, 0.209